Conformers of OB(O)[C@@H]1CCSC[C@@H]1B(O)O, calculated (gas phase, atoms numbered as in the SMILES, hydrogens last, ±0.1 kcal/mol)

conformer	shape	ΔE (kcal/mol)
1	H13-O1-B2-O3 -3°; O1-B2-O3-H14 6°; O1-B2-C4-C5 8°; C8-C9-B10-O11 155°; C9-B10-O11-H23 176°; B2 on C4 equatorial; B10 on C9 axial	0.00
2	H13-O1-B2-O3 179°; O1-B2-O3-H14 -3°; O1-B2-C4-C5 -41°; C8-C9-B10-O11 13°; C9-B10-O11-H23 -8°; B2 on C4 axial; B10 on C9 equatorial	0.26
3	H13-O1-B2-O3 1°; O1-B2-O3-H14 -3°; O1-B2-C4-C5 -36°; C8-C9-B10-O11 -171°; C9-B10-O11-H23 -178°; B2 on C4 axial; B10 on C9 equatorial	2.73
4	H13-O1-B2-O3 179°; O1-B2-O3-H14 180°; O1-B2-C4-C5 -66°; C8-C9-B10-O11 -14°; C9-B10-O11-H23 -178°; hydrogen bond O3-H···O11 2.16 Å	9.77